Bond dissociation enthalpies of NC(=O)c1nc(F)c(CCO)c(C=O)n1, calculated (gas phase, 298.15 K, some bonds left out, ±3 kJ/mol)

bond: radicals formed | bond dissociation enthalpy (kJ/mol)
C-F: NC(=O)c1n[c]c(CCO)c(C=O)n1 + fluorine atom, [F] | 527
N-H: [NH]C(=O)c1nc(F)c(CCO)c(C=O)n1 + hydrogen atom, [H] | 485
C-C: NC(=O)c1nc(F)[c]c(C=O)n1 + [CH2]CO | 464
O-H: NC(=O)c1nc(F)c(CC[O])c(C=O)n1 + hydrogen atom, [H] | 445
C-C: N[C]=O + O=Cc1n[c]nc(F)c1CCO | 407
C-O: [CH2]Cc1c(F)nc(C(N)=O)nc1C=O + hydroxyl radical, [OH] | 403
C-H: NC(=O)c1nc(F)c(C[CH]O)c(C=O)n1 + hydrogen atom, [H] | 393
C-H: NC(=O)c1nc(F)c(CCO)c([C]=O)n1 + hydrogen atom, [H] | 391
C-C: NC(=O)c1n[c]c(CCO)c(F)n1 + formyl radical, [CH]=O | 388
C-H: NC(=O)c1nc(F)c([CH]CO)c(C=O)n1 + hydrogen atom, [H] | 380
C-C: [CH2]c1c(F)nc(C(N)=O)nc1C=O + [CH2]O | 314